**Conformers of CO[C@@](O)(CP(C)C)c1ccc(C(F)(F)F)cc1 (computed, isolated molecules, atoms numbered as in the SMILES, hydrogens last, ±0.004 eV)**

{"conformer": "1", "shape": "C1-O2-C3-O4 57°; O2-C3-O4-H22 70°; O2-C3-C5-P6 -63°; C3-C5-P6-C7 -164°; O2-C3-C9-C10 -44°", "delta_e_ev": 0.000}
{"conformer": "2", "shape": "C1-O2-C3-O4 57°; O2-C3-O4-H22 149°; O2-C3-C5-P6 -173°; C3-C5-P6-C7 -93°; O2-C3-C9-C10 134°", "delta_e_ev": 0.120}
{"conformer": "3", "shape": "C1-O2-C3-O4 -67°; O2-C3-O4-H22 -59°; O2-C3-C5-P6 57°; C3-C5-P6-C7 -168°; O2-C3-C9-C10 161°", "delta_e_ev": 0.123}
{"conformer": "4", "shape": "C1-O2-C3-O4 55°; O2-C3-O4-H22 68°; O2-C3-C5-P6 53°; C3-C5-P6-C7 -90°; O2-C3-C9-C10 150°", "delta_e_ev": 0.130}
{"conformer": "5", "shape": "C1-O2-C3-O4 61°; O2-C3-O4-H22 61°; O2-C3-C5-P6 179°; C3-C5-P6-C7 -175°; O2-C3-C9-C10 135°", "delta_e_ev": 0.134}